**Bond strengths, calculated (isolated molecules, 298.15 K, from a machine-learned potential, ±2 kJ/mol)**

Cc1ccc(CC(O)C#N)cc1:

| bond | radicals formed | bond dissociation enthalpy (kJ/mol) |
| --- | --- | --- |
| C-C | [CH3] + N#CC(O)Cc1cc[c]cc1 | 434.1 |
| C-C | Cc1cc[c]cc1 + [CH2]C(O)C#N | 445.2 |
| C-C | [CH2]c1ccc(C)cc1 + N#C[CH]O | 283.2 |
| C-O | Cc1ccc(C[CH]C#N)cc1 + [OH] | 362.1 |
| C-C | Cc1ccc(C[CH]O)cc1 + [C]#N | 478.1 |
| C-H | [CH2]c1ccc(CC(O)C#N)cc1 + [H] | 375.5 |
| C-H | Cc1[c]cc(CC(O)C#N)cc1 + [H] | 471.6 |
| C-H | Cc1c[c]c(CC(O)C#N)cc1 + [H] | 470.6 |
| C-H | Cc1ccc([CH]C(O)C#N)cc1 + [H] | 380.4 |
| C-H | Cc1ccc(C[C](O)C#N)cc1 + [H] | 365.3 |
| O-H | Cc1ccc(CC([O])C#N)cc1 + [H] | 455.4 |

NC(=O)COC(=O)NCCl:

| bond | radicals formed | bond dissociation enthalpy (kJ/mol) |
| --- | --- | --- |
| C-N | [NH2] + O=[C]COC(=O)NCCl | 419.4 |
| C-C | N[C]=O + [CH2]OC(=O)NCCl | 360.4 |
| C-O | [CH2]C(N)=O + [O]C(=O)NCCl | 361.8 |
| C-O | NC(=O)C[O] + O=[C]NCCl | 414.7 |
| C-N | NC(=O)CO[C]=O + [NH]CCl | 427.7 |
| C-N | [NH]C(=O)OCC(N)=O + [CH2]Cl | 400.3 |
| C-Cl | [CH2]NC(=O)OCC(N)=O + [Cl] | 329.9 |
| N-H | [NH]C(=O)COC(=O)NCCl + [H] | 474.6 |
| C-H | NC(=O)[CH]OC(=O)NCCl + [H] | 391.9 |
| N-H | NC(=O)COC(=O)[N]CCl + [H] | 466.2 |
| C-H | NC(=O)COC(=O)N[CH]Cl + [H] | 402.2 |

COC1CCCC(S(C)(=O)=O)O1:

| bond | radicals formed | bond dissociation enthalpy (kJ/mol) |
| --- | --- | --- |
| C-O | [CH3] + CS(=O)(=O)C1CCCC([O])O1 | 351.0 |
| C-O | C[O] + CS(=O)(=O)C1CCC[CH]O1 | 384.3 |
| C-S | COC1CCC[CH]O1 + C[S](=O)=O | 287.0 |
| C-S | COC1CCCC([S](=O)=O)O1 + [CH3] | 300.6 |
| C-H | [CH2]OC1CCCC(S(C)(=O)=O)O1 + [H] | 406.6 |
| C-H | CO[C]1CCCC(S(C)(=O)=O)O1 + [H] | 404.7 |
| C-H | COC1[CH]CCC(S(C)(=O)=O)O1 + [H] | 424.3 |
| C-H | COC1C[CH]CC(S(C)(=O)=O)O1 + [H] | 417.5 |
| C-H | COC1CC[CH]C(S(C)(=O)=O)O1 + [H] | 415.4 |
| C-H | COC1CCC[C](S(C)(=O)=O)O1 + [H] | 393.4 |
| C-H | [CH2]S(=O)(=O)C1CCCC(OC)O1 + [H] | 438.1 |

N#Cc1ccnc(N)n1:

| bond | radicals formed | bond dissociation enthalpy (kJ/mol) |
| --- | --- | --- |
| C-C | [C]#N + Nc1n[c]ccn1 | 519.5 |
| C-N | N#Cc1ccn[c]n1 + [NH2] | 474.7 |
| C-H | N#Cc1[c]cnc(N)n1 + [H] | 490.8 |
| C-H | N#Cc1c[c]nc(N)n1 + [H] | 448.6 |
| N-H | N#Cc1ccnc([NH])n1 + [H] | 444.9 |